Computed positions (Å) and forces (eV/Å, ±0.009), distorted molecules. Atoms in the order of the SMILES, hydrogens last

**[SiH3]CSSCc1ccncc1**

Energy above the relaxed shape: 1.53 eV

atom  x (Å)  y (Å)  z (Å)  Fx (eV/Å)  Fy (eV/Å)  Fz (eV/Å)
Si1   2.26   -2.02  -0.92  0.00       0.30       -0.90
C2    1.63   -0.97  0.51   1.22       -5.27      1.64
S3    0.28   -2.00  1.42   1.43       -0.09      -1.64
S4    -0.44  -0.69  2.66   -1.14      1.32       1.26
C5    -1.87  0.10   1.76   3.37       0.75       -2.02
C6    -1.30  0.86   0.47   -4.66      -7.73      0.83
C7    -1.48  0.08   -0.73  3.27       6.48       0.35
C8    -0.92  0.74   -1.88  -1.25      -1.75      3.05
N9    -0.29  1.87   -1.84  1.33       2.30       1.68
C10   -0.15  2.48   -0.59  0.07       0.60       -2.99
C11   -0.70  2.01   0.54   1.57       2.28       0.73
H12   2.83   -3.31  -0.51  -0.20      -0.14      0.25
H13   3.40   -1.32  -1.57  -0.30      0.01       0.08
H14   1.16   -2.23  -1.94  0.41       0.05       0.44
H15   1.19   -0.14  0.20   -1.66      3.74       -1.14
H16   2.45   -0.88  1.23   -0.24      0.46       0.02
H17   -2.51  -0.68  1.51   -1.11      -1.10      -0.61
H18   -2.32  0.75   2.44   -0.71      1.25       1.32
H19   -1.94  -0.80  -0.79  -1.69      -3.19      0.02
H20   -0.99  0.20   -2.76  -0.02      -0.53      -2.07
H21   0.34   3.44   -0.52  0.29       -0.03      -0.69
H22   -0.56  2.52   1.47   0.02       0.31       0.38

**C=C[C@H](CC(C)=O)OC/C=C/CN**

Energy above the relaxed shape: 0.66 eV

atom  x (Å)  y (Å)  z (Å)  Fx (eV/Å)  Fy (eV/Å)  Fz (eV/Å)
C1    0.80   3.98   0.40   -0.84      -2.27      2.36
C2    0.26   2.81   0.96   0.30       3.78       -10.29
C3    -0.44  1.86   -0.06  0.31       0.12       1.70
C4    -1.91  1.69   0.30   -0.08      -0.06      -0.08
C5    -2.56  0.73   -0.68  -0.03      0.04       0.01
C6    -3.00  -0.60  -0.16  0.00       -0.02      -0.01
O7    -2.68  1.05   -1.85  0.01       -0.01      0.00
O8    0.13   0.56   0.06   -0.04      -0.17      -0.17
C9    1.38   0.45   -0.58  0.01       -0.02      0.01
C10   1.92   -0.93  -0.40  0.01       0.04       -0.03
C11   1.34   -1.90  0.31   -0.03      -0.01      0.02
C12   1.91   -3.27  0.46   0.02       -0.02      0.01
N13   0.93   -4.26  -0.01  -0.02      0.03       -0.06
H14   1.28   4.67   1.08   0.09       0.21       -0.11
H15   0.78   4.24   -0.65  -0.16      -0.32      0.07
H16   0.29   2.58   1.88   0.22       -1.53      6.29
H17   -0.38  2.20   -1.11  0.20       0.26       0.24
H18   -1.98  1.32   1.33   -0.01      0.00       -0.02
H19   -2.41  2.66   0.23   0.02       -0.01      0.00
H20   -3.70  -0.47  0.66   0.00       0.00       0.01
H21   -2.13  -1.12  0.24   0.00       0.00       0.00
H22   -3.46  -1.18  -0.95  0.01       0.00       0.00
H23   1.28   0.67   -1.65  0.00       -0.01      0.00
H24   2.09   1.18   -0.17  -0.01      0.01       0.00
H25   2.87   -1.12  -0.90  0.00       0.00       0.01
H26   0.39   -1.70  0.80   0.02       -0.01      -0.01
H27   2.88   -3.32  -0.05  -0.01      0.01       0.01
H28   2.09   -3.47  1.52   0.00       0.01       -0.01
H29   1.29   -5.19  0.12   0.01       -0.02      0.01
H30   0.78   -4.14  -1.00  0.00       0.00       0.04